Bond strengths of N#CC(COC(F)(F)F)C(=O)O, calculated (isolated molecules, 298.15 K, ±2 kJ/mol)

bond  radicals formed                  bond dissociation enthalpy (kJ/mol)
C-F   N#CC(CO[C](F)F)C(=O)O + [F]      535
O-H   N#CC(COC(F)(F)F)C([O])=O + [H]   471
C-O   N#CC([C]=O)COC(F)(F)F + [OH]     464
C-C   [C]#N + O=C(O)[CH]COC(F)(F)F     454
C-O   N#CC(C[O])C(=O)O + F[C](F)F      433
C-H   N#CC([CH]OC(F)(F)F)C(=O)O + [H]  421
C-O   [CH2]C(C#N)C(=O)O + [O]C(F)(F)F  408
C-H   N#C[C](COC(F)(F)F)C(=O)O + [H]   373
C-C   N#C[CH]COC(F)(F)F + O=[C]O       338
C-C   N#C[CH]C(=O)O + [CH2]OC(F)(F)F   325